# Proton affinities of COc1cccc(NCCO)c1 (calculated, gas phase, 298.15 K, ±0.02 eV)

{"ion_formed": "COc1cccc([NH2+]CCO)c1", "atom": "N", "proton_affinity_ev": 9.804}
{"ion_formed": "C[OH+]c1cccc(NCCO)c1", "atom": "O", "proton_affinity_ev": 8.433}